# Enthalpies of isomers (calculated, isolated molecules, 298.15 K, ±0.3 kcal/mol)

## C5H11Cl

| isomer | enthalpy above the lowest of these (kcal/mol) |
| --- | --- |
| CC(C)(C)CCl | 0.0 |
| CCC(Cl)CC | 1.1 |
| CCC[C@@H](C)Cl | 1.2 |

## C16H20F3N3O2

| isomer | enthalpy above the lowest of these (kcal/mol) |
| --- | --- |
| COC(=O)c1c(C(F)(F)F)ccnc1/C=N/[C@@H]1CCCCCNC1 | 0.0 |
| COC(=O)c1c(C(F)(F)F)ccnc1/C=N\[C@@H]1CCCCCNC1 | 7.1 |

## C7H15NO2Si

| isomer | enthalpy above the lowest of these (kcal/mol) |
| --- | --- |
| CC(=O)C/C(=N\O)[Si](C)(C)C | 0.0 |
| CC(=O)C/C(=N/O)[Si](C)(C)C | 0.1 |